# Conformers (computed, gas phase, atoms numbered as in the SMILES, hydrogens last, from a machine-learned potential, ±0.4 kJ/mol)

## CS[C@@H]1c2ncsc2CC[C@@H]1/N=C(\NC(C)=O)c1cccnc1

conformer: shape | relative energy (kJ/mol)
- 1: C1-S2-C3-C4 -82°; C10-C11-N12-C13 124°; N12-C13-N14-C15 -57°; C13-N14-C15-C16 -174°; N12-C13-C18-C19 -26° | 0.0
- 2: C1-S2-C3-C4 -84°; C10-C11-N12-C13 135°; N12-C13-N14-C15 -131°; C13-N14-C15-C16 -179°; N12-C13-C18-C19 27° | 0.1
- 3: C1-S2-C3-C4 41°; C10-C11-N12-C13 136°; N12-C13-N14-C15 -134°; C13-N14-C15-C16 4°; N12-C13-C18-C19 31° | 2.3
- 4: C1-S2-C3-C4 -82°; C10-C11-N12-C13 124°; N12-C13-N14-C15 -57°; C13-N14-C15-C16 -174°; N12-C13-C18-C19 151° | 4.0
- 5: C1-S2-C3-C4 40°; C10-C11-N12-C13 141°; N12-C13-N14-C15 124°; C13-N14-C15-C16 -162°; N12-C13-C18-C19 155° | 9.8

## CS[C@@H]1c2ncsc2CC[C@H]1/N=C(/NC(C)=O)c1cccnc1

- 1: C1-S2-C3-C4 52°; C10-C11-N12-C13 -131°; N12-C13-N14-C15 14°; C13-N14-C15-C16 7°; N12-C13-C18-C19 63° | 0.0
- 2: C1-S2-C3-C4 53°; C10-C11-N12-C13 -128°; N12-C13-N14-C15 -151°; C13-N14-C15-C16 178°; N12-C13-C18-C19 63° | 0.3
- 3: C1-S2-C3-C4 -82°; C10-C11-N12-C13 -124°; N12-C13-N14-C15 20°; C13-N14-C15-C16 7°; N12-C13-C18-C19 58° | 3.1
- 4: C1-S2-C3-C4 -76°; C10-C11-N12-C13 -153°; N12-C13-N14-C15 -157°; C13-N14-C15-C16 176°; N12-C13-C18-C19 72° | 6.7
- 5: C1-S2-C3-C4 -158°; C10-C11-N12-C13 -150°; N12-C13-N14-C15 -158°; C13-N14-C15-C16 -6°; N12-C13-C18-C19 73° | 10.1

## CS/C=C(\N)c1nsc(S)c1C(C)(C)C

- 1: C1-S2-C3-C4 77°; C3-C4-N5-H20 20°; C3-C4-C6-N7 -104°; S8-C9-S10-H22 6°; C9-C11-C12-C13 -18° | 0.0
- 2: C1-S2-C3-C4 128°; C3-C4-N5-H20 -16°; C3-C4-C6-N7 91°; S8-C9-S10-H22 14°; C9-C11-C12-C13 63° | 0.3
- 3: C1-S2-C3-C4 -127°; C3-C4-N5-H20 144°; C3-C4-C6-N7 -74°; S8-C9-S10-H22 -14°; C9-C11-C12-C13 35° | 0.8
- 4: C1-S2-C3-C4 -127°; C3-C4-N5-H20 147°; C3-C4-C6-N7 -99°; S8-C9-S10-H22 20°; C9-C11-C12-C13 74° | 1.1
- 5: C1-S2-C3-C4 126°; C3-C4-N5-H20 -17°; C3-C4-C6-N7 104°; S8-C9-S10-H22 110°; C9-C11-C12-C13 31° | 5.9

## CS/C=C(\c1ncc(CF)c(F)c1CCO)P(C)C

- 1: C1-S2-C3-C4 171°; C3-C4-C5-N6 95°; C7-C8-C9-F10 0°; C11-C13-C14-C15 -56°; C13-C14-C15-O16 -44° | 0.0
- 2: C1-S2-C3-C4 170°; C3-C4-C5-N6 112°; C7-C8-C9-F10 -1°; C11-C13-C14-C15 83°; C13-C14-C15-O16 63° | 1.0
- 3: C1-S2-C3-C4 167°; C3-C4-C5-N6 107°; C7-C8-C9-F10 -2°; C11-C13-C14-C15 82°; C13-C14-C15-O16 79° | 1.8
- 4: C1-S2-C3-C4 179°; C3-C4-C5-N6 107°; C7-C8-C9-F10 3°; C11-C13-C14-C15 70°; C13-C14-C15-O16 177° | 5.0
- 5: C1-S2-C3-C4 171°; C3-C4-C5-N6 112°; C7-C8-C9-F10 0°; C11-C13-C14-C15 78°; C13-C14-C15-O16 -179° | 5.1

## CS/C=C/[C@@]1(NCc2cc(N)cn2C(F)(F)F)CCN1

- 1: C1-S2-C3-C4 152°; C3-C4-C5-N6 -27°; C4-C5-N6-C7 -61°; C5-N6-C7-C8 -43°; N6-C7-C8-C9 100° | 0.0
- 2: C1-S2-C3-C4 162°; C3-C4-C5-N6 130°; C4-C5-N6-C7 -63°; C5-N6-C7-C8 -179°; N6-C7-C8-C9 113° | 7.4
- 3: C1-S2-C3-C4 156°; C3-C4-C5-N6 130°; C4-C5-N6-C7 -66°; C5-N6-C7-C8 177°; N6-C7-C8-C9 -15° | 8.5
- 4: C1-S2-C3-C4 160°; C3-C4-C5-N6 121°; C4-C5-N6-C7 -61°; C5-N6-C7-C8 96°; N6-C7-C8-C9 22° | 9.3
- 5: C1-S2-C3-C4 149°; C3-C4-C5-N6 -112°; C4-C5-N6-C7 -161°; C5-N6-C7-C8 176°; N6-C7-C8-C9 95° | 10.6

## CS/C=C\[C@@]1(NCc2cc(N)cn2C(F)(F)F)CCN1

- 1: C1-S2-C3-C4 157°; C3-C4-C5-N6 104°; C4-C5-N6-C7 -70°; C5-N6-C7-C8 -179°; N6-C7-C8-C9 111° | 0.0
- 2: C1-S2-C3-C4 173°; C3-C4-C5-N6 73°; C4-C5-N6-C7 -158°; C5-N6-C7-C8 -71°; N6-C7-C8-C9 117° | 2.3
- 3: C1-S2-C3-C4 173°; C3-C4-C5-N6 76°; C4-C5-N6-C7 -166°; C5-N6-C7-C8 -175°; N6-C7-C8-C9 -112° | 2.6
- 4: C1-S2-C3-C4 159°; C3-C4-C5-N6 66°; C4-C5-N6-C7 69°; C5-N6-C7-C8 171°; N6-C7-C8-C9 -109° | 5.8
- 5: C1-S2-C3-C4 164°; C3-C4-C5-N6 91°; C4-C5-N6-C7 -164°; C5-N6-C7-C8 77°; N6-C7-C8-C9 33° | 8.6